## Calculated deprotonation enthalpies (gas phase, 298.15 K, ±0.02 eV)

### NC1CC1C=CBr

ion formed       atom  deprotonation enthalpy (eV)
[NH-]C1CC1C=CBr  N     16.651

### NNc1scnc1O

ion formed     atom  deprotonation enthalpy (eV)
NNc1scnc1[O-]  O     14.744
N[N-]c1scnc1O  N     15.323

### ON=C(O)n1ncnn1

ion formed         atom  deprotonation enthalpy (eV)
[O-]C(=NO)n1ncnn1  O     13.807